Computed positions (bohr), a relaxed molecule. Atoms in no particular order

{"atoms": ["C", "H", "H", "H", "C", "C", "C", "O", "H", "H", "C", "H", "C", "C", "H", "H", "H", "H", "H", "H", "C", "H", "O", "C", "H", "C", "C", "C", "C"],
 "positions": [[4.777, -9.607, -1.518], [-0.995, -2.276, -0.379], [-3.591, 0.183, 1.523], [0.649, -6.408, -1.695], [1.142, 1.093, -0.454], [0.813, -1.406, -0.791], [-4.288, 6.532, 2.133], [6.972, -10.794, -2.038], [4.047, -7.891, -4.997], [-5.708, 9.052, 4.982], [-3.102, 2.164, 1.409], [2.972, 1.894, -0.926], [2.459, -5.543, -2.103], [-6.158, 8.455, 3.06], [-6.646, 3.338, 2.949], [6.3, -6.287, -3.193], [1.616, 6.088, -0.34], [4.61, -2.21, -2.102], [-1.468, 9.251, 1.095], [-6.149, 10.134, 1.87], [-4.834, 3.952, 2.225], [-8.066, 7.686, 3.074], [3.269, -10.415, -0.025], [4.484, -7.245, -3.082], [6.992, -12.303, -1.012], [-0.744, 2.893, 0.461], [2.784, -3.062, -1.715], [-1.939, 7.261, 1.197], [-0.197, 5.477, 0.384]]}

Bonds of each atom but hydrogen, with their lengths:
C1: O8 2.549, O23 2.271, C24 2.848
C5: C6 2.543, H12 2.053, C26 2.763
C6: H2 2.048, C5 2.543, C27 2.735
C7: C14 2.838, C21 2.639, C28 2.632
O8: C1 2.549, H25 1.825
C11: H3 2.044, C21 2.620, C26 2.644
C13: H4 2.047, C24 2.821, C27 2.532
C14: C7 2.838, H10 2.062, H20 2.058, H22 2.057
C21: C7 2.639, C11 2.620, H15 2.046
O23: C1 2.271
C24: C1 2.848, H9 2.068, C13 2.821, H16 2.056
C26: C5 2.763, C11 2.644, C29 2.642
C27: C6 2.735, C13 2.532, H18 2.052
C28: C7 2.632, H19 2.048, C29 2.623
C29: H17 2.046, C26 2.642, C28 2.623

Double bonds: C1=O23, C5=C6, C13=C27
Aromatic bonds: C7:C21, C7:C28, C11:C21, C11:C26, C26:C29, C28:C29

SMILES: Cc1ccc(/C=C/C=C/CC(=O)O)cc1

Atoms in the order of the SMILES: C14, C7, C21, C11, C26, C5, C6, C27, C13, C24, C1, O23, O8, C29, C28